Conformers (calculated, isolated molecules, atoms numbered as in the SMILES, hydrogens last, machine-learned potential, ±0.1 kcal/mol):

O=C(O)C/N=C/CO:

{"conformer": "1", "shape": "O1-C2-O3-H9 1°; O1-C2-C4-N5 23°; C2-C4-N5-C6 -105°; N5-C6-C7-O8 2°; C6-C7-O8-H15 -5°; hydrogen bond O8-H···N5 2.05 Å", "relative_energy_kcal_per_mol": 0.00}
{"conformer": "2", "shape": "O1-C2-O3-H9 -1°; O1-C2-C4-N5 -29°; C2-C4-N5-C6 83°; N5-C6-C7-O8 -2°; C6-C7-O8-H15 3°; hydrogen bond O8-H···N5 2.04 Å", "relative_energy_kcal_per_mol": 0.04}
{"conformer": "3", "shape": "O1-C2-O3-H9 179°; O1-C2-C4-N5 -168°; C2-C4-N5-C6 135°; N5-C6-C7-O8 0°; C6-C7-O8-H15 -9°; hydrogen bond O3-H···N5 2.01 Å; hydrogen bond O8-H···N5 2.11 Å", "relative_energy_kcal_per_mol": 0.33}
{"conformer": "4", "shape": "O1-C2-O3-H9 1°; O1-C2-C4-N5 -140°; C2-C4-N5-C6 -117°; N5-C6-C7-O8 0°; C6-C7-O8-H15 -1°; hydrogen bond O8-H···N5 2.05 Å", "relative_energy_kcal_per_mol": 0.47}

O=C(O)C/N=C\CO:

{"conformer": "1", "shape": "O1-C2-O3-H9 1°; O1-C2-C4-N5 29°; C2-C4-N5-C6 -75°; N5-C6-C7-O8 110°; C6-C7-O8-H15 -64°; hydrogen bond O8-H···O1 2.06 Å", "relative_energy_kcal_per_mol": 0.00}
{"conformer": "2", "shape": "O1-C2-O3-H9 1°; O1-C2-C4-N5 58°; C2-C4-N5-C6 -86°; N5-C6-C7-O8 9°; C6-C7-O8-H15 58°; hydrogen bond O8-H···O1 1.90 Å", "relative_energy_kcal_per_mol": 0.47}
{"conformer": "3", "shape": "O1-C2-O3-H9 179°; O1-C2-C4-N5 -172°; C2-C4-N5-C6 160°; N5-C6-C7-O8 53°; C6-C7-O8-H15 70°; hydrogen bond O3-H···N5 1.93 Å", "relative_energy_kcal_per_mol": 2.10}
{"conformer": "4", "shape": "O1-C2-O3-H9 178°; O1-C2-C4-N5 -172°; C2-C4-N5-C6 161°; N5-C6-C7-O8 55°; C6-C7-O8-H15 -180°; hydrogen bond O3-H···N5 1.92 Å", "relative_energy_kcal_per_mol": 2.13}
{"conformer": "5", "shape": "O1-C2-O3-H9 -1°; O1-C2-C4-N5 130°; C2-C4-N5-C6 99°; N5-C6-C7-O8 -99°; C6-C7-O8-H15 58°", "relative_energy_kcal_per_mol": 3.08}

CCc1cccc([C@@H](C)[C@H]2C[C@@H](NO)C2)c1:

{"conformer": "1", "shape": "C1-C2-C3-C4 -103°; C6-C7-C8-C9 -57°; C7-C8-C10-C11 63°; C11-C12-N13-O14 44°; C12-N13-O14-H34 125°", "relative_energy_kcal_per_mol": 0.00}
{"conformer": "2", "shape": "C1-C2-C3-C4 98°; C6-C7-C8-C9 -52°; C7-C8-C10-C11 64°; C11-C12-N13-O14 44°; C12-N13-O14-H34 125°", "relative_energy_kcal_per_mol": 0.05}
{"conformer": "3", "shape": "C1-C2-C3-C4 -91°; C6-C7-C8-C9 125°; C7-C8-C10-C11 64°; C11-C12-N13-O14 167°; C12-N13-O14-H34 125°", "relative_energy_kcal_per_mol": 0.28}
{"conformer": "4", "shape": "C1-C2-C3-C4 90°; C6-C7-C8-C9 -54°; C7-C8-C10-C11 64°; C11-C12-N13-O14 -175°; C12-N13-O14-H34 -124°", "relative_energy_kcal_per_mol": 0.30}
{"conformer": "5", "shape": "C1-C2-C3-C4 -88°; C6-C7-C8-C9 127°; C7-C8-C10-C11 63°; C11-C12-N13-O14 -82°; C12-N13-O14-H34 123°", "relative_energy_kcal_per_mol": 0.41}

Nc1coc(CO)n1:

{"conformer": "1", "shape": "H9-N1-C2-C3 29°; O4-C5-C6-O7 -178°; C5-C6-O7-H14 -5°; hydrogen bond O7-H···N8 2.15 Å", "relative_energy_kcal_per_mol": 0.00}
{"conformer": "2", "shape": "H9-N1-C2-C3 -31°; O4-C5-C6-O7 56°; C5-C6-O7-H14 -59°", "relative_energy_kcal_per_mol": 1.29}
{"conformer": "3", "shape": "H9-N1-C2-C3 -158°; O4-C5-C6-O7 73°; C5-C6-O7-H14 -178°", "relative_energy_kcal_per_mol": 2.77}

NNc1ccccc1B(O)O:

{"conformer": "1", "shape": "H12-N1-N2-C3 80°; N1-N2-C3-C4 -21°; C7-C8-B9-O10 -17°; C8-B9-O10-H19 -5°; C8-B9-O11-H20 180°; hydrogen bond N2-H···O11 1.99 Å", "relative_energy_kcal_per_mol": 0.00}
{"conformer": "2", "shape": "H12-N1-N2-C3 -80°; N1-N2-C3-C4 23°; C7-C8-B9-O10 -175°; C8-B9-O10-H19 179°; C8-B9-O11-H20 -179°; hydrogen bond N2-H···O10 1.98 Å", "relative_energy_kcal_per_mol": 2.57}
{"conformer": "3", "shape": "H12-N1-N2-C3 145°; N1-N2-C3-C4 -23°; C7-C8-B9-O10 172°; C8-B9-O10-H19 -180°; C8-B9-O11-H20 179°; hydrogen bond N2-H···O10 1.97 Å", "relative_energy_kcal_per_mol": 3.53}

[N-]=[N+]=CCCCCCl:

{"conformer": "1", "shape": "N2-C3-C4-C5 98°; C3-C4-C5-C6 -65°; C4-C5-C6-C7 177°; C5-C6-C7-Cl8 65°", "relative_energy_kcal_per_mol": 0.00}
{"conformer": "2", "shape": "N2-C3-C4-C5 33°; C3-C4-C5-C6 57°; C4-C5-C6-C7 53°; C5-C6-C7-Cl8 59°", "relative_energy_kcal_per_mol": 0.01}
{"conformer": "3", "shape": "N2-C3-C4-C5 28°; C3-C4-C5-C6 64°; C4-C5-C6-C7 -178°; C5-C6-C7-Cl8 -65°", "relative_energy_kcal_per_mol": 0.10}
{"conformer": "4", "shape": "N2-C3-C4-C5 101°; C3-C4-C5-C6 -65°; C4-C5-C6-C7 179°; C5-C6-C7-Cl8 -65°", "relative_energy_kcal_per_mol": 0.13}
{"conformer": "5", "shape": "N2-C3-C4-C5 -109°; C3-C4-C5-C6 -178°; C4-C5-C6-C7 180°; C5-C6-C7-Cl8 -66°", "relative_energy_kcal_per_mol": 0.41}